**Enthalpies of homolysis of COOC(=O)CBr (computed, isolated molecules, 298.15 K, some bonds left out, from a machine-learned potential, ±1.8 kJ/mol)**

bond: radicals formed | enthalpy of homolysis (kJ/mol)
C-O: [CH3] + [O]OC(=O)CBr | 317
O-O: C[O] + [O]C(=O)CBr | 154
C-O: CO[O] + O=[C]CBr | 314
C-Br: [CH2]C(=O)OOC + [Br] | 263
C-H: COOC(=O)[CH]Br + [H] | 392